## Geometry, calculated (isolated molecules, Å, at the energy minimum)

### CC(=O)N/C=C\CO, C5H9NO2

17
C5H9NO2
C 2.78 -0.35 0.44
C 1.69 -0.67 -0.55
O 1.92 -1.22 -1.61
N 0.43 -0.27 -0.19
C -0.66 -0.40 -1.04
C -1.91 -0.07 -0.69
C -2.30 0.45 0.66
O -1.39 1.43 1.17
H 2.39 -0.15 1.44
H 3.48 -1.17 0.48
H 3.31 0.54 0.10
H 0.30 0.25 0.67
H -0.41 -0.80 -2.01
H -2.69 -0.21 -1.43
H -3.31 0.85 0.63
H -2.28 -0.35 1.40
H -1.36 2.15 0.54

Rotational constants (GHz): 4.109, 1.127, 0.914

### C=CC/C=C/OCC(=C)B(O)O, C8H13BO3

25
C8H13BO3
C -4.12 2.24 -1.38
C -2.80 2.32 -1.24
C -2.08 2.21 0.07
C -1.13 1.04 0.08
C 0.18 1.21 0.24
O 1.15 0.25 0.26
C 0.70 -1.09 0.07
C 1.88 -2.01 0.11
C 2.00 -2.97 -0.82
B 2.96 -1.87 1.25
O 3.06 -0.75 2.02
O 3.82 -2.91 1.47
H -4.77 2.09 -0.52
H -4.60 2.32 -2.35
H -2.18 2.47 -2.12
H -1.52 3.12 0.26
H -2.81 2.10 0.87
H -1.56 0.06 -0.07
H 0.62 2.19 0.38
H 0.17 -1.17 -0.89
H -0.01 -1.33 0.87
H 1.29 -3.08 -1.63
H 2.82 -3.68 -0.78
H 2.46 -0.07 1.69
H 4.45 -2.69 2.15

Rotational constants (GHz): 2.603, 0.306, 0.281

### COCCC(=O)/C=C\C(C)=O, C8H12O3

23
C8H12O3
C -1.27 2.02 2.96
O -0.72 1.37 1.84
C -1.30 1.83 0.64
C -0.69 1.03 -0.50
C -1.01 -0.43 -0.28
O -2.12 -0.87 -0.43
C 0.06 -1.32 0.30
C 1.09 -1.83 -0.38
C 1.30 -1.52 -1.82
C 2.50 -2.15 -2.47
O 0.54 -0.79 -2.42
H -1.08 3.10 2.92
H -0.79 1.61 3.85
H -2.35 1.86 3.02
H -2.38 1.68 0.66
H -1.10 2.90 0.51
H 0.38 1.20 -0.55
H -1.14 1.33 -1.44
H -0.08 -1.57 1.34
H 1.79 -2.50 0.11
H 2.43 -3.24 -2.39
H 2.55 -1.86 -3.51
H 3.41 -1.85 -1.95

Rotational constants (GHz): 2.285, 0.533, 0.514

### COC(=O)C/C=C/OP(=O)(OC)OC, C7H13O6P

27
C7H13O6P
C -3.46 -0.40 4.54
O -3.03 0.37 3.42
C -2.53 -0.35 2.40
O -2.43 -1.55 2.42
C -2.14 0.54 1.25
C -1.34 -0.18 0.22
C -0.17 0.28 -0.20
O 0.56 -0.42 -1.15
P 1.79 0.26 -1.86
O 2.45 1.30 -1.09
O 2.69 -0.97 -2.25
C 3.52 -1.55 -1.23
O 1.19 0.68 -3.24
C 2.00 1.47 -4.12
H -3.83 0.32 5.26
H -4.25 -1.09 4.24
H -2.63 -0.97 4.95
H -1.61 1.41 1.64
H -3.08 0.92 0.83
H -1.73 -1.11 -0.18
H 0.30 1.19 0.15
H 2.90 -2.05 -0.49
H 4.16 -2.27 -1.72
H 4.12 -0.77 -0.75
H 2.82 0.86 -4.51
H 1.36 1.78 -4.93
H 2.40 2.33 -3.59

Rotational constants (GHz): 1.529, 0.203, 0.192

### COC(=O)C/C=C\OP(=O)(OC)OC, C7H13O6P

27
C7H13O6P
C -0.50 -3.24 3.00
O -0.72 -1.83 3.02
C -0.97 -1.29 1.81
O -1.02 -1.93 0.80
C -1.12 0.21 1.92
C -1.82 0.81 0.75
C -1.20 1.22 -0.35
O 0.17 1.14 -0.44
P 0.89 1.11 -1.87
O 0.03 1.60 -2.93
O 2.23 1.87 -1.60
C 2.18 3.30 -1.55
O 1.46 -0.34 -2.01
C 0.53 -1.40 -2.28
H -1.38 -3.76 2.64
H -0.29 -3.51 4.03
H 0.34 -3.48 2.35
H -1.62 0.44 2.86
H -0.10 0.61 2.00
H -2.90 0.90 0.77
H -1.69 1.63 -1.23
H 3.21 3.64 -1.49
H 1.63 3.63 -0.68
H 1.72 3.69 -2.46
H 1.12 -2.29 -2.45
H -0.13 -1.55 -1.43
H -0.05 -1.17 -3.17

Rotational constants (GHz): 1.112, 0.319, 0.295

### CC(C)(C)[C@](O)(c1cccnc1)C1(B(O)O)CC1, C13H20BNO3

38
C13H20BNO3
C -2.59 0.85 -0.66
C -1.45 -0.18 -0.70
C -1.42 -0.75 -2.12
C -1.84 -1.27 0.31
C -0.09 0.53 -0.35
O 0.00 1.73 -1.14
C 1.18 -0.29 -0.66
C 1.27 -1.68 -0.74
C 2.50 -2.28 -0.99
C 3.62 -1.48 -1.16
N 3.57 -0.14 -1.10
C 2.38 0.42 -0.86
C -0.04 0.99 1.11
B 0.08 -0.03 2.29
O -0.60 0.24 3.44
O 0.88 -1.14 2.31
C 0.79 2.24 1.45
C -0.70 2.31 1.46
H -3.52 0.34 -0.94
H -2.43 1.67 -1.35
H -2.73 1.26 0.34
H -2.41 -1.12 -2.37
H -1.17 0.02 -2.86
H -0.72 -1.57 -2.25
H -2.73 -1.78 -0.06
H -2.10 -0.83 1.27
H -1.08 -2.02 0.48
H 0.06 1.47 -2.06
H 0.41 -2.31 -0.61
H 2.59 -3.35 -1.05
H 4.59 -1.91 -1.35
H 2.37 1.49 -0.82
H -0.37 -0.39 4.14
H 1.40 -1.25 1.51
H 1.33 2.24 2.39
H 1.29 2.73 0.63
H -1.20 2.37 2.42
H -1.14 2.86 0.65

Rotational constants (GHz): 0.565, 0.396, 0.343